# Conformers, computed (isolated molecules, atoms numbered as in the SMILES, hydrogens last, from a machine-learned potential, ±0.1 kcal/mol)

## C/C(=N/[C@@H]1OC[C@@H](C(N)=O)C[C@@]1(C)CCO)c1cc[nH]n1

| conformer | shape | energy above the lowest (kcal/mol) |
| --- | --- | --- |
| 1 | C2-N3-C4-O5 -66°; C6-C7-C8-N9 -131°; C7-C8-N9-H29 -3°; C11-C12-C14-C15 159°; C12-C14-C15-O16 56°; N3 on C4 equatorial; C8 on C7 equatorial; C13 on C12 axial; C14 on C12 equatorial; hydrogen bond O16-H···N3 1.96 Å | 0.00 |
| 2 | C2-N3-C4-O5 -90°; C6-C7-C8-N9 -134°; C7-C8-N9-H29 -175°; C11-C12-C14-C15 -61°; C12-C14-C15-O16 -176°; N3 on C4 equatorial; C8 on C7 equatorial; C13 on C12 axial; C14 on C12 equatorial | 0.31 |
| 3 | C2-N3-C4-O5 25°; C6-C7-C8-N9 -127°; C7-C8-N9-H29 -177°; C11-C12-C14-C15 75°; C12-C14-C15-O16 84°; N3 on C4 equatorial; C8 on C7 equatorial; C13 on C12 axial; C14 on C12 equatorial; hydrogen bond O16-H···N3 1.93 Å | 1.86 |
| 4 | C2-N3-C4-O5 -66°; C6-C7-C8-N9 -124°; C7-C8-N9-H29 -176°; C11-C12-C14-C15 -63°; C12-C14-C15-O16 -180°; N3 on C4 equatorial; C8 on C7 equatorial; C13 on C12 axial; C14 on C12 equatorial | 2.61 |
| 5 | C2-N3-C4-O5 -59°; C6-C7-C8-N9 -171°; C7-C8-N9-H29 -12°; C11-C12-C14-C15 60°; C12-C14-C15-O16 -73°; N3 on C4 equatorial; C8 on C7 equatorial; C13 on C12 axial; C14 on C12 equatorial | 3.63 |

## C/C(=N/[C@@H]1OC[C@@H](C(N)=O)C[C@]1(C)CCO)c1cc[nH]n1

| conformer | shape | energy above the lowest (kcal/mol) |
| --- | --- | --- |
| 1 | C2-N3-C4-O5 -91°; C6-C7-C8-N9 -140°; C7-C8-N9-H29 -3°; C11-C12-C14-C15 47°; C12-C14-C15-O16 171°; N3 on C4 equatorial; C8 on C7 equatorial; C13 on C12 equatorial; C14 on C12 axial | 0.00 |
| 2 | C2-N3-C4-O5 -59°; C6-C7-C8-N9 -121°; C7-C8-N9-H29 -180°; C11-C12-C14-C15 -42°; C12-C14-C15-O16 -68°; N3 on C4 equatorial; C8 on C7 equatorial; C13 on C12 equatorial; C14 on C12 axial; hydrogen bond O16-H···O5 1.86 Å | 0.50 |
| 3 | C2-N3-C4-O5 -70°; C6-C7-C8-N9 -140°; C7-C8-N9-H29 -3°; C11-C12-C14-C15 -49°; C12-C14-C15-O16 77°; N3 on C4 equatorial; C8 on C7 equatorial; C13 on C12 equatorial; C14 on C12 axial | 2.02 |
| 4 | C2-N3-C4-O5 -62°; C6-C7-C8-N9 136°; C7-C8-N9-H29 177°; C11-C12-C14-C15 52°; C12-C14-C15-O16 176°; N3 on C4 equatorial; C8 on C7 equatorial; C13 on C12 equatorial; C14 on C12 axial | 2.90 |
| 5 | C2-N3-C4-O5 21°; C6-C7-C8-N9 -120°; C7-C8-N9-H29 179°; C11-C12-C14-C15 -37°; C12-C14-C15-O16 -69°; N3 on C4 equatorial; C8 on C7 equatorial; C13 on C12 equatorial; C14 on C12 axial; hydrogen bond O16-H···O5 1.87 Å | 3.10 |